Heats of reaction, computed (gas phase, 298.15 K, from a machine-learned potential, ±0.6 kcal/mol)

reaction: type; reaction enthalpy (kcal/mol); Gibbs energy of reaction (kcal/mol)
- ON=CCn1ncnc1Sc1ncc(NO)o1 + hydrogen ([H][H]) ⇌ ONCCn1ncnc1Sc1ncc(NO)o1: hydrogenation of the C=N bond; -18.9; -9.2
- ON=CCn1ncnc1Sc1ncc(NO)o1 + chlorine (ClCl) ⇌ ON=CCn1nc(Cl)nc1Sc1ncc(NO)o1 + hydrogen chloride (Cl): chlorination of the aromatic ring; -25.7; -24.9
- CCCC#CCN(C)C + hydrogen ([H][H]) ⇌ CCCC=CCN(C)C: hydrogenation of the C#C bond to C=C; -39.2; -30.0
- CCCC#CCN(C)C + chlorine (ClCl) ⇌ CN(C)CC#CCCCCl + hydrogen chloride (Cl): chlorination of a saturated carbon; -28.9; -27.8
- COCCC(=S)CF + chlorine (ClCl) ⇌ FCC(=S)CCOCCl + hydrogen chloride (Cl): chlorination of a saturated carbon; -32.6; -31.7
- COCCC(=S)CF + methane (C) ⇌ CCF + COCCC=S: exchange of groups with methane; 4.6; 1.9